# Computed geometry and vibrations (gas phase, Å, at the energy minimum)

## ClC[C@@H]1C=C[C@@H](c2ccc(Cl)cc2)C=C1, C13H12Cl2

Frequencies (harmonic, cm-1): 20, 23, 57, 82, 118, 147, 193, 214, 289, 307, 333, 377, 415, 436, 448, 492, 542, 579, 608, 640, 678, 728, 747, 761, 783, 821, 841, 844, 875, 923, 939, 962, 982, 989, 998, 1006, 1034, 1036, 1084, 1118, 1119, 1120, 1185, 1189, 1195, 1218, 1224, 1258, 1275, 1314, 1337, 1345, 1347, 1377, 1411, 1436, 1447, 1487, 1528, 1622, 1644, 1683, 1730, 3006, 3011, 3083, 3148, 3150, 3160, 3172, 3176, 3180, 3184, 3210, 3211
Zero-point energy: 133.9 kcal/mol
Entropy at 298.15 K (vibrations below 60 cm^-1 counted as 60): 488.5 J/(mol K)
Rotational constants (GHz): 1.753, 0.159, 0.156

27
ClC[C@@H]1C=C[C@@H](c2ccc(Cl)cc2)C=C1
C -0.561 0.645 -0.366
C -0.908 -0.234 2.494
C 0.422 0.670 -2.704
Cl 3.436 -1.268 -4.459
H 1.327 0.619 -4.662
C 2.285 -0.715 -3.288
C -1.447 -0.490 0.063
H -2.231 -1.733 1.549
H -1.183 1.406 -0.850
C 2.325 -1.228 -1.997
H -0.317 1.409 -2.984
C -1.586 -0.890 1.327
H 0.558 1.378 2.850
C 0.006 0.875 2.066
C 1.341 0.232 -3.653
Cl -1.277 0.841 4.997
H 1.425 -1.171 -0.055
C 1.401 -0.780 -1.064
C -1.981 0.271 3.456
C 0.440 0.173 -1.405
H -0.328 -0.987 3.039
C 0.142 1.276 0.802
H 3.069 -1.965 -1.734
H -2.521 1.109 3.022
H 0.814 2.094 0.572
H -2.681 -0.520 3.711
H -1.969 -1.017 -0.726

## CCCOc1cccc(S)c1, C9H12OS

Frequencies (harmonic, cm-1): 48, 57, 110, 117, 147, 182, 198, 239, 281, 310, 410, 425, 447, 465, 584, 604, 693, 694, 777, 783, 849, 881, 895, 910, 941, 948, 983, 1010, 1018, 1096, 1103, 1136, 1146, 1181, 1182, 1279, 1289, 1304, 1319, 1354, 1386, 1418, 1428, 1460, 1486, 1504, 1516, 1518, 1530, 1629, 1642, 2718, 3005, 3042, 3043, 3058, 3089, 3116, 3133, 3186, 3201, 3213, 3215
Zero-point energy: 118.6 kcal/mol
Entropy at 298.15 K (vibrations below 60 cm^-1 counted as 60): 446.8 J/(mol K)
Rotational constants (GHz): 1.834, 0.467, 0.384

23
CCCOc1cccc(S)c1
C 0.304 0.761 -1.887
H 0.564 2.592 2.057
H 0.969 1.477 3.361
C -1.034 1.233 2.581
H 0.995 -1.876 -3.908
O -0.358 0.835 0.348
H 0.910 0.591 -3.926
H 0.747 -4.007 -3.012
C 0.663 0.055 -3.020
H -1.417 0.730 3.470
H -0.093 2.847 3.674
C -0.016 0.067 -0.717
C 0.390 -2.020 -1.850
H -1.573 -0.477 1.377
C 0.712 -1.338 -3.015
H 0.127 -0.448 1.892
S 0.424 -3.780 -1.735
C 0.171 2.089 2.939
H -0.222 -1.875 0.201
C 0.024 -1.323 -0.694
C -0.711 0.172 1.554
H 0.264 1.840 -1.880
H -1.841 1.855 2.192

## CC(=O)CC(C)(C)c1nnccc1Oc1nsc(C(=O)O)n1, C13H14N4O4S

Frequencies (harmonic, cm-1): 27, 31, 37, 53, 67, 81, 102, 125, 152, 156, 163, 172, 211, 220, 264, 278, 288, 309, 312, 323, 337, 365, 380, 392, 428, 443, 476, 498, 518, 541, 565, 591, 629, 639, 680, 710, 714, 727, 742, 779, 800, 812, 820, 848, 863, 881, 906, 921, 955, 969, 987, 1000, 1038, 1040, 1051, 1067, 1119, 1135, 1143, 1163, 1182, 1199, 1231, 1263, 1270, 1286, 1309, 1343, 1376, 1378, 1389, 1399, 1403, 1421, 1452, 1464, 1473, 1473, 1483, 1497, 1501, 1514, 1533, 1560, 1595, 1624, 1764, 1816, 3027, 3029, 3041, 3049, 3108, 3112, 3114, 3121, 3122, 3160, 3164, 3200, 3216, 3592
Zero-point energy: 169.1 kcal/mol
Entropy at 298.15 K (vibrations below 60 cm^-1 counted as 60): 617.3 J/(mol K)
Rotational constants (GHz): 0.387, 0.220, 0.190

36
CC(=O)CC(C)(C)c1nnccc1Oc1nsc(C(=O)O)n1
H 1.342 -0.992 2.375
C 0.175 0.724 -1.455
C -1.058 0.588 -0.561
C 0.951 -0.566 -1.731
H 2.073 1.739 -1.354
C 1.408 1.564 0.644
H -0.880 2.204 -2.649
H 0.775 3.363 1.535
C -1.851 -0.549 -0.359
H 0.523 1.480 -3.454
C -0.776 -2.582 -0.163
C -0.324 1.279 -2.798
C 1.428 -2.891 2.656
H -0.974 0.556 -3.292
C -2.995 -0.438 0.391
C 1.705 2.799 1.440
H 2.082 2.537 2.423
O 1.680 -1.642 3.019
N -0.192 -2.096 0.960
N -0.555 -3.812 -0.555
C 1.113 1.769 -0.827
N -2.505 1.867 0.757
H 1.326 -1.014 -0.815
N -1.415 1.743 0.013
H -3.626 -1.298 0.559
O 1.867 -3.853 3.227
C 0.556 -3.050 1.454
H -4.168 0.972 1.534
H 2.418 3.433 0.912
O 1.396 0.460 1.152
H 0.710 2.771 -0.954
S 0.479 -4.481 0.535
C -3.287 0.808 0.930
O -1.560 -1.785 -0.915
H 1.808 -0.314 -2.356
H 0.351 -1.291 -2.276

## N#C[C@H]1CC[C@H](NC(=O)N[C@H]2CCC[C@H](C(F)(F)F)C2)N1, C13H19F3N4O

Frequencies (harmonic, cm-1): 12, 24, 37, 39, 55, 76, 92, 119, 124, 167, 180, 203, 212, 249, 257, 274, 292, 322, 371, 394, 405, 427, 467, 487, 489, 500, 523, 560, 574, 578, 624, 647, 671, 695, 714, 750, 786, 799, 805, 850, 856, 869, 883, 913, 921, 926, 946, 974, 976, 1030, 1036, 1058, 1063, 1075, 1090, 1106, 1119, 1120, 1142, 1169, 1187, 1193, 1200, 1213, 1237, 1242, 1284, 1291, 1292, 1304, 1315, 1320, 1323, 1330, 1338, 1345, 1370, 1372, 1380, 1389, 1394, 1396, 1411, 1431, 1462, 1468, 1486, 1494, 1496, 1504, 1514, 1516, 1585, 1769, 2292, 2999, 3021, 3034, 3039, 3042, 3050, 3053, 3087, 3088, 3094, 3099, 3101, 3106, 3113, 3120, 3142, 3487, 3548, 3625
Zero-point energy: 207.5 kcal/mol
Entropy at 298.15 K (vibrations below 60 cm^-1 counted as 60): 604.6 J/(mol K)
Rotational constants (GHz): 0.446, 0.174, 0.162

40
N#C[C@H]1CC[C@H](NC(=O)N[C@H]2CCC[C@H](C(F)(F)F)C2)N1
C 0.070 0.915 3.911
H 0.850 -0.899 4.845
H 2.713 -0.405 -1.417
H 1.693 1.829 -1.887
H 1.531 -2.439 -2.275
C 0.325 0.767 2.416
H 2.200 -0.219 -3.090
H -0.864 1.462 4.051
C 0.709 -2.271 2.761
C -0.383 -1.340 3.086
N 0.760 0.948 -0.290
H -0.019 2.813 2.155
F -3.128 -1.099 -3.097
H -1.477 -0.026 1.978
C 1.071 0.953 -1.712
H -0.012 -1.357 -3.869
F -3.046 1.040 -2.873
C -1.067 -0.166 -2.429
C -2.330 -0.030 -3.241
H 0.681 -1.745 -0.920
N 0.000 1.939 1.656
N -0.520 -0.366 1.998
H -0.736 1.975 -2.267
H -1.405 -0.257 -1.392
C -0.293 -1.426 -2.815
N 1.585 -2.986 2.517
H -0.869 -0.656 5.114
C 0.442 2.109 0.344
C 0.964 -1.563 -1.962
O 0.520 3.215 -0.160
C 1.840 -0.316 -2.063
C -0.068 -0.539 4.389
F -2.081 0.095 -4.552
H 1.363 0.456 2.247
C -0.193 1.079 -2.565
H -0.926 -2.306 -2.705
H 0.867 1.451 4.423
H 0.101 1.199 -3.611
H -1.296 -1.924 3.172
H 0.426 0.093 0.131

## N#C[C@H]1CC[C@H](NC(=O)N[C@@H]2CCC[C@H](C(F)(F)F)C2)N1, C13H19F3N4O

Frequencies (harmonic, cm-1): 15, 32, 35, 53, 66, 80, 92, 111, 120, 138, 174, 190, 224, 252, 274, 294, 318, 324, 351, 392, 411, 438, 460, 467, 492, 501, 517, 555, 570, 584, 595, 670, 685, 688, 708, 756, 793, 806, 814, 845, 858, 880, 892, 898, 915, 945, 959, 965, 967, 993, 1018, 1063, 1065, 1094, 1105, 1123, 1130, 1134, 1155, 1160, 1183, 1191, 1206, 1216, 1235, 1251, 1271, 1282, 1288, 1307, 1311, 1312, 1318, 1334, 1345, 1355, 1362, 1365, 1381, 1387, 1394, 1411, 1429, 1432, 1439, 1482, 1491, 1491, 1495, 1499, 1507, 1514, 1570, 1762, 2278, 3005, 3029, 3030, 3030, 3038, 3050, 3066, 3079, 3081, 3086, 3089, 3101, 3103, 3113, 3135, 3147, 3518, 3541, 3636
Zero-point energy: 207.5 kcal/mol
Entropy at 298.15 K (vibrations below 60 cm^-1 counted as 60): 605.8 J/(mol K)
Rotational constants (GHz): 0.629, 0.127, 0.124

40
N#C[C@H]1CC[C@H](NC(=O)N[C@@H]2CCC[C@H](C(F)(F)F)C2)N1
H 0.631 -0.978 -2.401
O 1.757 1.441 -1.826
C 1.373 0.311 3.530
H -2.718 -2.386 -1.372
H -1.519 -0.667 -3.584
F -2.106 -3.022 -4.446
H -3.209 0.551 -2.040
H 2.670 -0.714 2.274
H -4.008 -0.363 -0.776
F -1.002 -3.770 -2.754
H -0.362 1.272 2.739
H 0.892 2.744 1.396
C 2.407 0.592 4.552
C -3.071 -0.264 -1.324
F 0.000 -2.617 -4.273
H -2.147 1.042 0.137
C 2.464 1.259 1.682
N 3.252 0.825 5.308
C 0.570 1.577 3.211
C -0.617 0.202 -1.113
H -1.854 -0.675 0.404
C -1.444 -1.445 -2.819
N 1.950 -0.005 2.232
C -1.940 0.098 -0.369
H -0.673 1.015 -1.839
H -0.186 -1.901 -1.133
N 2.635 1.169 0.253
H 2.018 3.123 2.698
H 0.339 2.155 4.102
H 3.459 1.478 2.077
C -2.774 -1.554 -2.078
H 0.545 -0.005 0.654
N 0.442 0.550 -0.186
H -3.578 -1.777 -2.779
C 1.467 2.320 2.213
C 1.606 1.076 -0.673
C -1.136 -2.715 -3.573
H 3.424 1.662 -0.130
H 0.753 -0.507 3.889
C -0.308 -1.093 -1.861

## N#C[C@H]1CC[C@H](NC(=O)N[C@@H]2CCC[C@@H](C(F)(F)F)C2)N1, C13H19F3N4O

Frequencies (harmonic, cm-1): 14, 22, 26, 46, 66, 77, 94, 106, 130, 150, 174, 189, 213, 234, 250, 285, 291, 321, 357, 394, 401, 417, 441, 466, 468, 493, 536, 538, 562, 575, 581, 648, 671, 717, 720, 771, 783, 806, 832, 844, 856, 875, 908, 915, 919, 928, 942, 960, 995, 1001, 1031, 1036, 1066, 1078, 1091, 1121, 1122, 1135, 1142, 1165, 1169, 1192, 1194, 1220, 1235, 1240, 1255, 1282, 1291, 1292, 1316, 1316, 1330, 1334, 1347, 1361, 1362, 1368, 1379, 1389, 1396, 1406, 1414, 1431, 1438, 1488, 1493, 1495, 1499, 1504, 1512, 1514, 1545, 1757, 2276, 3027, 3033, 3038, 3046, 3058, 3062, 3066, 3077, 3078, 3086, 3088, 3099, 3102, 3125, 3126, 3146, 3541, 3580, 3616
Zero-point energy: 207.3 kcal/mol
Entropy at 298.15 K (vibrations below 60 cm^-1 counted as 60): 609.2 J/(mol K)
Rotational constants (GHz): 0.532, 0.136, 0.121

40
N#C[C@H]1CC[C@H](NC(=O)N[C@@H]2CCC[C@@H](C(F)(F)F)C2)N1
F -0.571 -4.567 -1.980
H -0.611 2.066 2.677
C 2.939 -1.892 -0.497
N -3.527 3.024 4.127
H 1.797 -1.823 1.327
H 3.722 -1.211 -0.156
H 1.994 0.399 -0.260
C 0.521 -2.522 -0.236
N 0.287 1.732 0.875
H -2.645 5.103 1.588
N -2.101 1.899 1.177
H 1.910 -3.754 -2.289
H -0.129 4.198 0.697
C 0.339 -2.394 -1.746
C -3.039 2.946 1.535
H -0.397 -2.272 0.293
C -2.276 4.203 1.105
H 0.775 -3.555 0.011
H -2.330 0.991 1.564
C -0.820 3.871 1.471
H 0.035 -1.370 -1.982
H 2.516 -0.766 -2.294
H -0.523 4.354 2.399
H -3.980 2.824 1.003
N 1.285 -0.211 0.110
C 2.753 -1.794 -2.009
F -1.952 -2.949 -1.635
C -3.336 2.995 2.987
H 3.266 -2.902 -0.243
H -2.391 4.309 0.029
C 0.417 0.357 1.007
F -0.984 -3.148 -3.547
O -0.187 -0.284 1.848
C -0.780 2.341 1.635
C 1.647 -1.619 0.265
H 3.686 -2.049 -2.512
C -0.793 -3.267 -2.225
C 1.635 -2.715 -2.485
H 0.356 2.064 -0.075
H 1.492 -2.614 -3.561